Effects of one substituent, computed (gas phase, 298.15 K, from a machine-learned potential, ±0.019 eV)

Bond dissociation enthalpy

substituent,molecule,product,bond dissociation enthalpy (eV)
H,CC#CCC(C)=O,CC#C[CH]C(C)=O + [H],3.586
dihydroxyboryl,CC#CCC(=O)CB(O)O,CC#C[CH]C(=O)CB(O)O + [H],3.570
dimethylamino,CC#CCC(=O)CN(C)C,CC#C[CH]C(=O)CN(C)C + [H],3.616
hydroxymethyl,CC#CCC(=O)CCO,CC#C[CH]C(=O)CCO + [H],3.574
amino,CC#CCC(=O)CN,CC#C[CH]C(=O)CN + [H],3.583
cyclopropyl,CC#CCC(=O)CC1CC1,CC#C[CH]C(=O)CC1CC1 + [H],3.598
methoxymethyl,CC#CCC(=O)CCOC,CC#C[CH]C(=O)CCOC + [H],3.655

Hydrolysis of the C(=O)-O bond with O

substituent,molecule,product,reaction enthalpy (eV)
formyl,NCNC(=O)OCC=O,NCNC(=O)O + O=CCO,0.032
acetamido,CC(=O)NCOC(=O)NCN,CC(=O)NCO + NCNC(=O)O,0.121
carboxy,NCNC(=O)OCC(=O)O,NCNC(=O)O + O=C(O)CO,0.035
methoxy,COCOC(=O)NCN,COCO + NCNC(=O)O,0.034
ethyl,CCCOC(=O)NCN,CCCO + NCNC(=O)O,0.181
H,COC(=O)NCN,CO + NCNC(=O)O,0.181
bromo,NCNC(=O)OCBr,NCNC(=O)O + OCBr,0.044
chloro,NCNC(=O)OCCl,NCNC(=O)O + OCCl,0.040
tert-butyl,CC(C)(C)COC(=O)NCN,CC(C)(C)CO + NCNC(=O)O,0.178
cyano,N#CCOC(=O)NCN,N#CCO + NCNC(=O)O,0.097
ethynyl,C#CCOC(=O)NCN,C#CCO + NCNC(=O)O,0.101
cyclopropyl,NCNC(=O)OCC1CC1,NCNC(=O)O + OCC1CC1,0.163
fluoro,NCNC(=O)OCF,NCNC(=O)O + OCF,0.002
hydroxy,NCNC(=O)OCO,NCNC(=O)O + OCO,0.158
carbamoyl,NCNC(=O)OCC(N)=O,NC(=O)CO + NCNC(=O)O,0.033
benzyl,NCNC(=O)OCCc1ccccc1,NCNC(=O)O + OCCc1ccccc1,0.143
dimethylamino,CN(C)COC(=O)NCN,CN(C)CO + NCNC(=O)O,0.145
acetyl,CC(=O)COC(=O)NCN,CC(=O)CO + NCNC(=O)O,0.033
trifluoromethyl,NCNC(=O)OCC(F)(F)F,NCNC(=O)O + OCC(F)(F)F,0.072
methyl,CCOC(=O)NCN,CCO + NCNC(=O)O,0.177

Proton affinity

substituent,molecule,product,proton affinity (eV)
mercapto,[SiH3]c1cc(S)on1,[SiH3]c1cc(S)o[nH+]1,9.093
silyl,[SiH3]c1cc([SiH3])on1,[SiH3]c1cc([SiH3])o[nH+]1,9.118
isopropyl,CC(C)c1cc([SiH3])no1,CC(C)c1cc([SiH3])[nH+]o1,9.298
benzyl,[SiH3]c1cc(Cc2ccccc2)on1,[SiH3]c1cc(Cc2ccccc2)o[nH+]1,9.315
cyano,N#Cc1cc([SiH3])no1,N#Cc1cc([SiH3])[nH+]o1,8.448
H,[SiH3]c1ccon1,[SiH3]c1cco[nH+]1,8.977
4-aminophenyl,Nc1ccc(-c2cc([SiH3])no2)cc1,Nc1ccc(-c2cc([SiH3])[nH+]o2)cc1,9.622
methylsulfonyl,CS(=O)(=O)c1cc([SiH3])no1,CS(=O)(=O)c1cc([SiH3])[nH+]o1,8.655